Geometry, computed (gas phase, Å, at the energy minimum)

47
C15H27NO2S2
H 0.458 0.229 1.393
H 1.442 1.716 -3.074
H -1.255 0.661 3.144
H 5.797 -0.652 -1.676
S -0.383 -1.078 -1.504
H 2.316 0.210 -2.776
C -1.314 -0.226 2.510
S 4.454 1.135 -0.936
H -5.255 -1.409 1.758
C -3.733 0.157 1.848
H 1.763 0.331 -0.393
C -1.041 -1.791 -0.000
C -4.210 -1.297 2.040
C 4.924 -0.159 -2.097
C 1.235 1.017 -1.052
N -0.129 0.516 -1.199
C 1.251 2.431 -0.458
H -3.819 0.751 2.758
H -1.231 -2.806 -0.368
C -0.013 -1.866 1.132
O 0.879 -1.710 -1.749
C -3.281 -2.160 1.158
H 0.388 2.983 -0.836
H -2.900 -0.845 -0.493
C -2.375 -1.163 0.410
H 0.760 -0.767 2.803
H -3.829 -2.787 0.457
H 2.356 3.990 -1.512
H 1.173 2.416 0.627
H 4.131 -0.892 -2.224
H -0.310 -2.695 1.779
H 3.717 2.508 -2.747
C 3.211 2.039 -1.904
C 2.039 1.165 -2.339
H -1.963 0.933 0.834
H 5.195 0.272 -3.059
C 0.063 -0.601 1.980
H -2.679 -2.827 1.777
C 2.563 3.074 -0.960
C -2.288 0.037 1.365
H 0.960 -2.130 0.717
O -1.428 -1.130 -2.483
H -4.131 -1.596 3.084
H -0.716 1.064 -1.815
H -4.332 0.647 1.079
H 3.233 3.338 -0.143
H -1.691 -1.037 3.142

Structure: CS[C@@H]1CC[C@@H](NS(=O)(=O)[C@H]2CCC[C@@H]3CCC[C@@H]32)C1

47
C15H27NO2S2
C -0.613 1.746 0.264
H 2.403 0.262 -2.640
H 3.826 2.517 -0.033
H -0.934 -3.126 3.453
C -0.210 3.165 0.662
H -0.482 2.000 -1.885
C 1.470 1.521 -1.102
H 0.565 -1.619 2.372
H -4.430 -2.218 0.314
H -0.667 3.875 -0.033
H -0.219 1.044 1.006
S -0.603 -0.260 -1.582
H 1.052 -2.885 1.257
H -2.318 -4.609 1.520
H 1.766 2.713 1.404
H 3.763 3.962 -1.033
C 2.256 1.311 -2.395
H 1.396 3.618 -1.476
H -0.990 -3.750 -0.315
C 0.188 -2.396 1.711
C 1.844 2.957 -0.721
C 1.306 3.349 0.640
H -2.422 -2.718 -0.408
O -2.023 -0.288 -1.397
C 3.586 2.066 -2.156
O -0.029 -0.586 -2.852
S -3.281 -2.615 2.409
C 3.356 2.959 -0.915
H 0.704 -1.914 -0.964
H -0.611 3.387 1.651
C -1.587 -3.006 0.224
H -1.323 -1.032 0.992
H -0.189 -4.395 2.506
C -4.627 -2.778 1.224
H 1.705 1.754 -3.226
C -0.044 1.366 -1.106
H -1.697 1.642 0.256
C -0.694 -1.828 0.598
C -0.695 -3.434 2.436
H 3.854 2.662 -3.026
H 4.406 1.370 -1.985
N 0.102 -1.257 -0.484
C -1.979 -3.576 1.584
H -5.514 -2.370 1.703
H 1.869 0.859 -0.324
H 1.568 4.381 0.881
H -4.804 -3.826 0.990

Structure: CS[C@@H]1CC[C@@H](NS(=O)(=O)[C@H]2CCC[C@H]3CCC[C@@H]32)C1

40
C11H19N5O3S2
H 2.563 1.168 -0.768
O 1.584 2.668 -2.394
H -2.479 -1.776 4.306
C -1.636 3.826 -3.150
H -0.380 1.407 -3.608
H -0.301 -0.083 -2.719
C 0.471 -2.380 3.189
C -0.999 -0.586 -0.124
N -0.844 -2.293 3.144
C -1.260 0.923 -0.233
H 1.332 -1.125 -1.681
C -0.191 0.999 -2.614
H 2.265 -2.085 4.372
S -1.356 3.295 -1.453
H -0.513 1.456 0.354
N -0.770 -1.535 5.404
C 1.523 -0.592 -0.744
N 0.477 -2.414 0.484
C -1.403 -1.866 4.284
H -0.755 3.664 -3.765
S 1.308 -2.999 1.732
H 0.665 -0.439 1.198
H -2.232 1.148 0.207
N 1.621 0.850 -0.946
C -1.281 1.485 -1.660
H 2.461 -0.981 -0.350
H 0.964 3.149 -1.827
H -0.399 -2.905 0.367
H -2.496 3.309 -3.574
H -1.270 -1.099 -1.053
H -2.234 1.198 -2.114
C 0.431 -0.954 0.261
N 0.559 -1.619 5.429
H -1.852 4.891 -3.111
H -1.644 -0.996 0.655
C 1.188 -2.035 4.335
O 2.594 -2.383 1.753
O 1.143 -4.411 1.742
C 1.266 1.307 -2.283
H 1.882 0.815 -3.047

Structure: CS[C@@H]1CC[C@@H](NS(=O)(=O)c2cnncn2)CN[C@H](O)C1